## Electron affinities of radicals, calculated (gas phase, 298.15 K, from a machine-learned potential, ±2 kJ/mol)

radical	anion	electron affinity (kJ/mol)
CSc1cccnc1C([NH])=O	CSc1cccnc1C([NH-])=O	302.2